Computed reaction energies (gas phase, 298.15 K, ±0.6 kcal/mol)

reaction,type,heat of reaction (kcal/mol)
N#CCNC(=O)CC#N + C → CCC#N + N#CCNC=O,exchange of groups with methane,6.4
N#CCNC(=O)CC#N + C → C#N + CCNC(=O)CC#N,exchange of groups with methane,3.3
N#CCNC(=O)CC#N + ClCl → N#CCNC(=O)C(Cl)C#N + Cl,chlorination of a saturated carbon,-19.3
N#CCNC(=O)CC#N + O → N#CCNC(=O)CC(N)=O,addition of water to the C≡N bond,-21.6